Bond lengths and angles (computed, gas phase, atoms numbered as in the SMILES, hydrogens last):

FCC[C@@H](Cl)c1ccc(Cl)cc1:

bond: length (Å)
F1-C2: 1.392
C2-C3: 1.510
C3-C4: 1.524
C4-Cl5: 1.799
C4-C6: 1.502
C6:C7: 1.395
C7:C8: 1.387
C8:C9: 1.390
C9-Cl10: 1.730
C9:C11: 1.386
C11:C12: 1.391
C12:C6: 1.392

angle: value (degrees)
F1-C2-C3: 109.5
C2-C3-C4: 112.0
C3-C4-Cl5: 108.3
C3-C4-C6: 113.1
Cl5-C4-C6: 110.8
C4-C6-C7: 121.3
C4-C6-C12: 119.5
C7-C6-C12: 119.1
C6-C7-C8: 120.7
C7-C8-C9: 119.2
C8-C9-Cl10: 119.3
C8-C9-C11: 121.1
Cl10-C9-C11: 119.6
C9-C11-C12: 119.0

Fc1ccc(C[C@@H](Cl)C(F)F)cc1:

bond: length (Å)
F1-C2: 1.343
C2:C3: 1.383
C3:C4: 1.389
C4:C5: 1.395
C5-C6: 1.503
C6-C7: 1.523
C7-Cl8: 1.783
C7-C9: 1.515
C9-F10: 1.360
C9-F11: 1.352
C5:C12: 1.393
C12:C13: 1.390
C13:C2: 1.382

angle: value (degrees)
F1-C2-C3: 118.8
F1-C2-C13: 118.9
C3-C2-C13: 122.3
C2-C3-C4: 118.3
C3-C4-C5: 121.2
C4-C5-C6: 120.1
C4-C5-C12: 118.7
C6-C5-C12: 121.1
C5-C6-C7: 112.3
C6-C7-Cl8: 111.4
C6-C7-C9: 112.6
Cl8-C7-C9: 107.9
C7-C9-F10: 108.3
C7-C9-F11: 110.9

Fc1ccc(C[C@@H](Cl)C2CCC2)cc1:

bond: length (Å)
F1-C2: 1.344
C2:C3: 1.383
C3:C4: 1.390
C4:C5: 1.395
C5-C6: 1.503
C6-C7: 1.523
C7-Cl8: 1.800
C7-C9: 1.506
C9-C10: 1.542
C10-C11: 1.545
C11-C12: 1.544
C5:C13: 1.393
C13:C14: 1.391
C14:C2: 1.382
C12-C9: 1.549

angle: value (degrees)
F1-C2-C3: 118.8
F1-C2-C14: 118.9
C3-C2-C14: 122.2
C2-C3-C4: 118.3
C3-C4-C5: 121.3
C4-C5-C6: 120.1
C4-C5-C13: 118.6
C6-C5-C13: 121.2
C5-C6-C7: 113.8
C6-C7-Cl8: 110.0
C6-C7-C9: 112.6
Cl8-C7-C9: 109.1
C7-C9-C10: 118.8
C7-C9-C12: 117.0

Fc1ccc(C[C@@H](Cl)c2ccncc2)cc1:

bond: length (Å)
F1-C2: 1.343
C2:C3: 1.383
C3:C4: 1.390
C4:C5: 1.395
C5-C6: 1.505
C6-C7: 1.532
C7-Cl8: 1.796
C7-C9: 1.502
C9:C10: 1.388
C10:C11: 1.391
C11:N12: 1.333
N12:C13: 1.338
C13:C14: 1.387
C5:C15: 1.395
C15:C16: 1.390
C16:C2: 1.383
C14:C9: 1.392

angle: value (degrees)
F1-C2-C3: 118.9
F1-C2-C16: 118.9
C3-C2-C16: 122.3
C2-C3-C4: 118.5
C3-C4-C5: 121.1
C4-C5-C6: 121.2
C4-C5-C15: 118.6
C6-C5-C15: 120.1
C5-C6-C7: 111.1
C6-C7-Cl8: 108.9
C6-C7-C9: 112.3
Cl8-C7-C9: 110.6
C7-C9-C10: 120.3
C7-C9-C14: 121.9

N#C[C@@H](Cl)CC(F)(F)F:

bond: length (Å)
N1#C2: 1.156
C2-C3: 1.462
C3-Cl4: 1.785
C3-C5: 1.525
C5-C6: 1.510
C6-F7: 1.332
C6-F8: 1.340
C6-F9: 1.333

angle: value (degrees)
N1-C2-C3: 179.6
C2-C3-Cl4: 108.5
C2-C3-C5: 113.1
Cl4-C3-C5: 108.9
C3-C5-C6: 112.9
C5-C6-F7: 112.6
C5-C6-F8: 111.0
C5-C6-F9: 110.3
F7-C6-F8: 107.3
F7-C6-F9: 107.8
F8-C6-F9: 107.6

N#C[C@@H](Cl)CCC(=O)O:

bond: length (Å)
N1#C2: 1.156
C2-C3: 1.463
C3-Cl4: 1.786
C3-C5: 1.526
C5-C6: 1.521
C6-C7: 1.504
C7=O8: 1.205
C7-O9: 1.343

angle: value (degrees)
N1-C2-C3: 176.7
C2-C3-Cl4: 109.1
C2-C3-C5: 111.5
Cl4-C3-C5: 110.0
C3-C5-C6: 113.1
C5-C6-C7: 113.0
C6-C7-O8: 125.5
C6-C7-O9: 111.6
O8-C7-O9: 122.9